**Computed electron affinities of radicals (isolated molecules, 298.15 K, from a machine-learned potential, ±0.5 kcal/mol)**

radical: anion | electron affinity (kcal/mol)
- CC(=O)[C]1CCC(C(F)(F)F)CC1: CC(=O)[C-]1CCC(C(F)(F)F)CC1 | 41.7
- C#CC1C[C](C(C)=O)CCC1=O: C#CC1C[C-](C(C)=O)CCC1=O | 45.9
- C#CC1CC(C(C)=O)C[CH]C1=O: C#CC1CC(C(C)=O)C[CH-]C1=O | 47.5
- [CH2]C(=O)C1CCC(C(F)(F)F)CC1: [CH2-]C(=O)C1CCC(C(F)(F)F)CC1 | 49.5
- C#C[C]1CC(C(C)=O)CCC1=O: C#C[C-]1CC(C(C)=O)CCC1=O | 49.8
- C#CC1CC(C([CH2])=O)CCC1=O: C#CC1CC(C([CH2-])=O)CCC1=O | 51.5
- CP(C)C1=CC=C(Br)[N]1: CP(C)c1ccc(Br)[n-]1 | 61.9
- [C]#CC1CC(C(C)=O)CCC1=O: [C-]#CC1CC(C(C)=O)CCC1=O | 81.9